Reaction energies, computed (isolated molecules, 298.15 K, from a machine-learned potential, ±0.7 kcal/mol)

| reaction | ΔH (kcal/mol) | Gibbs energy of reaction (kcal/mol) |
| --- | --- | --- |
| CC(C)C1CC(C=O)CO1 + NO (hydroxylamine) ⇌ CC(C)C1CC(C=NO)CO1 + O (water) | -12.8 | -11.4 |
| CC(C)C1CC(C=O)CO1 + O (water) ⇌ CC(C)C1CC(C(O)O)CO1 | -8.8 | 3.3 |
| C=C(C=CS(C)=O)c1ccccc1 + C=CC=C (1,3-butadiene) ⇌ C=C(c1ccccc1)C1CC=CCC1S(C)=O | -37.1 | -21.6 |
| C=C(C=CS(C)=O)c1ccccc1 + ClCl (chlorine) ⇌ C=C(C=CS(=O)CCl)c1ccccc1 + Cl (hydrogen chloride) | -25.0 | -24.2 |
| C=CC1CC(Br)CO1 + C (methane) ⇌ C=C (ethylene) + CC1CC(Br)CO1 | 4.0 | 3.3 |
| C=CC1CC(Br)CO1 + N (ammonia) ⇌ C=CC1CC(N)CO1 + Br (hydrogen bromide) | 4.2 | 5.2 |
| Nc1ccnc([N+](=O)[O-])n1 + ClCl (chlorine) ⇌ Nc1nc([N+](=O)[O-])ncc1Cl + Cl (hydrogen chloride) | -28.2 | -28.2 |
| Nc1ccnc([N+](=O)[O-])n1 + ClCl (chlorine) ⇌ Nc1cc(Cl)nc([N+](=O)[O-])n1 + Cl (hydrogen chloride) | -29.5 | -29.1 |